Bond dissociation enthalpies (calculated, isolated molecules, 298.15 K, some bonds left out, ±1.8 kJ/mol)

N=C(O)CCC(=O)O

bond  radicals formed            bond dissociation enthalpy (kJ/mol)
C-O   N=[C]CCC(=O)O + [OH]       450.0
C-C   N=[C]O + [CH2]CC(=O)O      399.5
C-C   [CH2]C(=N)O + [CH2]C(=O)O  334.1
C-C   [CH2]CC(=N)O + O=[C]O      389.2
C-O   N=C(O)CC[C]=O + [OH]       460.8
N-H   [N]=C(O)CCC(=O)O + [H]     416.4
O-H   N=C([O])CCC(=O)O + [H]     420.5
C-H   N=C(O)[CH]CC(=O)O + [H]    394.9
C-H   N=C(O)C[CH]C(=O)O + [H]    394.2
O-H   N=C(O)CCC([O])=O + [H]     464.2

N=C(O)CCCl

bond  radicals formed        bond dissociation enthalpy (kJ/mol)
C-O   N=[C]CCCl + [OH]       452.6
C-C   N=[C]O + [CH2]CCl      394.1
C-C   [CH2]C(=N)O + [CH2]Cl  340.6
C-Cl  [CH2]CC(=N)O + [Cl]    350.9
N-H   [N]=C(O)CCCl + [H]     415.6
O-H   N=C([O])CCCl + [H]     421.2
C-H   N=C(O)[CH]CCl + [H]    388.9
C-H   N=C(O)C[CH]Cl + [H]    410.7

N=C(O)CCF

bond  radicals formed       bond dissociation enthalpy (kJ/mol)
C-O   N=[C]CCF + [OH]       448.8
C-C   N=[C]O + [CH2]CF      399.3
C-C   [CH2]C(=N)O + [CH2]F  355.0
C-F   [CH2]CC(=N)O + [F]    469.2
N-H   [N]=C(O)CCF + [H]     416.0
O-H   N=C([O])CCF + [H]     422.8
C-H   N=C(O)[CH]CF + [H]    398.4
C-H   N=C(O)C[CH]F + [H]    417.7

N=C(O)CF

bond  radicals formed    bond dissociation enthalpy (kJ/mol)
C-O   N=[C]CF + [OH]     457.5
C-C   N=[C]O + [CH2]F    400.8
C-F   [CH2]C(=N)O + [F]  437.7
N-H   [N]=C(O)CF + [H]   429.6
O-H   N=C([O])CF + [H]   434.9
C-H   N=C(O)[CH]F + [H]  391.4

N=C(O)CO

bond  radicals formed     bond dissociation enthalpy (kJ/mol)
C-O   N=[C]CO + [OH]      451.2
C-C   N=[C]O + [CH2]O     385.3
C-O   [CH2]C(=N)O + [OH]  365.9
N-H   [N]=C(O)CO + [H]    421.2
O-H   N=C([O])CO + [H]    419.4
C-H   N=C(O)[CH]O + [H]   355.5
O-H   N=C(O)C[O] + [H]    441.9

N=C(O)COC(F)(F)F

bond  radicals formed            bond dissociation enthalpy (kJ/mol)
C-O   N=[C]COC(F)(F)F + [OH]     458.9
C-C   N=[C]O + [CH2]OC(F)(F)F    393.8
C-O   [CH2]C(=N)O + [O]C(F)(F)F  377.1
C-O   N=C(O)C[O] + F[C](F)F      432.6
C-F   N=C(O)CO[C](F)F + [F]      536.0
N-H   [N]=C(O)COC(F)(F)F + [H]   430.4
O-H   N=C([O])COC(F)(F)F + [H]   433.6
C-H   N=C(O)[CH]OC(F)(F)F + [H]  387.5

N=C(O)C[SiH3]

bond  radicals formed         bond dissociation enthalpy (kJ/mol)
C-O   N=[C]C[SiH3] + [OH]     447.6
C-C   N=[C]O + [CH2][SiH3]    391.9
C-Si  [CH2]C(=N)O + [SiH3]    337.0
N-H   [N]=C(O)C[SiH3] + [H]   414.5
O-H   N=C([O])C[SiH3] + [H]   417.8
C-H   N=C(O)[CH][SiH3] + [H]  399.0
Si-H  N=C(O)C[SiH2] + [H]     387.5

CC(C)CC(=O)Br

bond  radicals formed          bond dissociation enthalpy (kJ/mol)
C-C   [CH3] + C[CH]CC(=O)Br    371.1
C-C   C[CH]C + [CH2]C(=O)Br    353.5
C-Br  CC(C)C[C]=O + [Br]       292.1
C-H   [CH2]C(C)CC(=O)Br + [H]  427.2
C-H   C[C](C)CC(=O)Br + [H]    402.8
C-H   CC(C)[CH]C(=O)Br + [H]   389.7